Distorted molecules: calculated positions (Å) and forces (kJ/mol/Å, ±0.9); atoms in the order of the SMILES, hydrogens last

**COC(=O)CC(=O)C(C)(C)C**

Energy above the relaxed shape: 26.6 kJ/mol

atom x y z Fx Fy Fz
C1 3.290 -0.169 -2.741 0.0 -0.1 1.3
O2 1.923 -0.248 -2.320 -0.1 -0.7 0.8
C3 1.740 -0.903 -1.168 1.8 1.3 -0.8
O4 2.617 -1.454 -0.556 -1.1 0.1 -0.2
C5 0.303 -0.846 -0.729 -1.6 -0.6 1.6
C6 0.085 0.355 0.187 4.3 12.1 0.9
O7 0.915 1.232 0.252 -2.7 -0.3 -0.6
C8 -1.194 0.382 1.017 -53.0 -67.2 -50.0
C9 -0.983 -0.566 2.206 -2.6 10.2 3.5
C10 -2.393 -0.088 0.191 3.6 -40.9 -18.7
C11 -1.517 1.762 1.472 372.4 127.4 235.2
H12 3.707 -1.165 -2.861 -0.5 0.4 -0.6
H13 3.873 0.377 -2.003 0.0 -0.2 0.0
H14 3.274 0.361 -3.686 -0.2 -0.2 0.1
H15 0.054 -1.769 -0.208 -0.3 -0.3 0.1
H16 -0.357 -0.743 -1.589 0.0 -0.3 0.7
H17 -0.814 -1.593 1.884 -0.6 1.9 -2.1
H18 -0.131 -0.250 2.807 -0.5 1.8 -0.1
H19 -1.873 -0.554 2.837 1.2 -0.5 -0.5
H20 -3.297 -0.012 0.795 0.1 -0.2 1.2
H21 -2.292 -1.127 -0.123 -5.5 -2.4 -4.6
H22 -2.529 0.531 -0.697 0.5 0.2 1.4
H23 -1.579 2.492 0.703 -38.3 37.7 -81.2
H24 -2.326 1.811 2.156 -100.2 -11.3 31.6
H25 -0.587 2.148 2.114 -176.8 -67.9 -118.9

Bond to hydrogen, length, relaxed length, force on H away from its neighbour:
C1–H12 1.086 1.086 -0.5
C1–H13 1.087 1.087 -0.1
C1–H14 1.084 1.084 -0.2
C5–H15 1.089 1.089 0.4
C5–H16 1.089 1.089 -0.6
C9–H17 1.089 1.089 -1.3
C9–H18 1.089 1.089 0.1
C9–H19 1.091 1.091 -1.3
C10–H20 1.090 1.090 0.6
C10–H21 1.090 1.090 3.1
C10–H22 1.091 1.091 -1.1
C11–H23 1.062 1.090 86.9
C11–H24 1.061 1.091 96.3
C11–H25 1.194 1.086 -223.6

**C=C(C=O)/C=C\CCl**

Energy above the relaxed shape: 120.5 kJ/mol

atom x y z Fx Fy Fz
C1 -0.673 1.095 -1.009 3.3 0.3 8.0
C2 -0.229 0.977 0.254 -22.1 89.3 16.6
C3 0.203 2.219 0.938 -3.4 3.0 -15.7
O4 0.567 2.264 2.089 1.0 -2.8 7.0
C5 -0.207 -0.258 1.042 -114.8 544.0 78.0
C6 0.129 -1.317 0.466 23.0 -925.1 446.2
C7 0.595 -1.811 -0.764 69.7 79.6 -279.3
Cl8 -0.736 -2.485 -1.775 -0.1 -1.6 5.3
H9 -0.661 2.063 -1.494 3.6 -0.7 -1.9
H10 -1.072 0.258 -1.563 -3.1 -0.3 -0.3
H11 0.158 3.130 0.316 1.5 4.3 0.0
H12 -0.449 -0.137 2.090 7.1 -34.6 -10.0
H13 0.059 -2.309 1.300 17.4 250.8 -218.9
H14 1.358 -2.582 -0.741 -11.9 7.9 36.4
H15 0.969 -0.939 -1.290 28.8 -13.7 -71.2

Bond to hydrogen, length, relaxed length, force on H away from its neighbour:
C1–H9 1.083 1.083 0.3
C1–H10 1.080 1.080 1.5
C3–H11 1.104 1.104 3.5
C5–H12 1.082 1.082 -15.1
C6–H13 1.298 1.082 -333.3
C7–H14 1.085 1.085 -13.2
C7–H15 1.085 1.085 33.4

**CO[C@@H](F)CC=O**

Energy above the relaxed shape: 10.2 kJ/mol

atom x y z Fx Fy Fz
C1 -0.193 -1.462 1.683 8.9 174.9 -100.5
O2 0.398 -0.379 0.906 -46.5 -26.4 27.1
C3 -0.528 0.331 0.166 91.1 32.4 45.0
F4 -1.263 1.175 1.020 7.7 -44.4 -36.4
C5 0.257 1.224 -0.783 -26.9 -72.6 -24.0
C6 0.863 0.472 -1.939 -64.5 -66.9 -8.3
O7 0.535 -0.655 -2.248 19.9 34.6 14.7
H8 -0.897 -1.045 2.378 -28.4 9.0 44.6
H9 -0.690 -2.094 0.989 -40.0 -83.7 -38.9
H10 0.609 -1.940 2.176 65.9 -50.0 42.1
H11 -1.229 -0.334 -0.340 -11.4 13.4 6.0
H12 -0.417 1.950 -1.216 -17.1 37.1 -8.0
H13 1.040 1.747 -0.261 17.9 24.2 37.2
H14 1.575 1.018 -2.565 23.3 18.4 -0.5

Bond to hydrogen, length, relaxed length, force on H away from its neighbour:
C1–H8 1.074 1.089 51.0
C1–H9 1.062 1.091 93.9
C1–H10 1.056 1.085 92.4
C3–H11 1.091 1.091 -3.6
C5–H12 1.081 1.093 38.8
C5–H13 1.077 1.091 42.8
C6–H14 1.094 1.104 24.6